## Geometry, computed (gas phase, Å, at the energy minimum)

### CO[C@@H]1C[C@@H](O)[C@@H](O)[C@@]2(CN)CCN[C@H]12, C10H20N2O3

35
CO[C@@H]1C[C@@H](O)[C@@H](O)[C@@]2(CN)CCN[C@H]12 C10H20N2O3
H -0.0870 -3.6972 0.6629
O 0.0918 2.9205 1.7349
H 0.8400 -0.1702 3.1596
C -1.4424 1.4813 0.5283
C 1.4992 -0.2127 -0.8754
H 3.1100 0.9020 -0.2532
H 0.9006 -3.3542 -0.7474
H -1.1921 -1.0320 1.1649
H 0.5008 2.1756 -0.0822
H 2.2310 -2.0629 0.7768
C 0.8040 0.6401 1.3797
H -3.1066 0.5543 -2.5546
H 0.9105 -2.0450 1.9551
H 3.4685 -0.1522 -1.4213
C -0.7763 -0.8527 0.1674
N -0.8115 -2.1217 -0.5449
H -1.8152 1.3503 -3.4820
O -1.2066 0.5426 -1.7347
C -1.6082 0.2723 -0.3972
H 1.8412 0.9503 1.5304
H -2.4960 2.1461 -2.0520
H -0.1103 2.5568 2.6028
H -2.6590 -0.0398 -0.4085
C 0.7114 -0.5363 0.4082
H -1.9279 2.3626 0.1093
C 0.3093 -2.8941 0.0433
H -0.6198 -1.9348 -1.5211
H 1.4120 -1.0637 -1.5517
C 1.1613 -1.9140 0.9018
O 0.2194 0.3564 2.6544
C -2.2148 1.1833 -2.4857
C 0.0166 1.8326 0.8316
N 2.9266 -0.0387 -0.5761
H 1.0632 0.6369 -1.3963
H -1.9438 1.2578 1.4726

Rotational constants (GHz): 0.668, 0.624, 0.463

### CO[C@@H]1C[C@@H](O)[C@@H](O)[C@]2(CN)CCN[C@@H]12, C10H20N2O3

35
CO[C@@H]1C[C@@H](O)[C@@H](O)[C@]2(CN)CCN[C@@H]12 C10H20N2O3
H -1.6307 -1.1704 -0.6980
N -2.8283 0.6133 -0.6915
C 2.5658 -2.4057 -1.1245
C -1.5270 -0.0835 -0.6986
H 0.2057 2.0385 1.4418
H -1.0195 0.2079 -1.6128
O 2.6490 -1.1685 -0.4444
H 1.7006 -2.9873 -0.8005
C 1.9204 1.0832 -0.6682
H -3.4711 0.1680 -0.0507
H 3.4779 -2.9520 -0.8994
H -2.0919 2.1870 -0.0445
C -0.2654 1.8099 0.4786
O -1.3474 2.7103 0.3070
C -0.6851 0.3399 0.5178
H 2.5005 -2.2515 -2.2053
H 1.1724 -0.0860 1.4674
H 0.7978 -2.3791 1.4108
H 1.2097 3.0801 -0.3897
C 0.5878 -0.5009 0.6292
C 1.4791 -0.3740 -0.5863
N 0.0823 -1.8326 0.9539
O 0.1710 2.1469 -1.8954
H -2.4465 0.1039 1.8436
C -1.0822 -1.6276 1.8504
H 2.4930 1.2500 -1.5797
H -0.5846 2.7347 -1.7863
H -3.2521 0.5588 -1.6076
H -0.8769 -1.9584 2.8691
C 0.7844 2.0959 -0.6136
H -0.9186 0.3916 2.6553
C -1.3810 -0.1156 1.8073
H 0.9467 -0.6756 -1.4927
H -1.9292 -2.2091 1.4834
H 2.5935 1.2583 0.1742

Rotational constants (GHz): 0.794, 0.578, 0.417

### CO[C@@H]1C[C@@H](O)[C@@]2(CN[C@@H]3SCC[C@@H]3[N+](=O)[O-])[C@@H]1[C@@H](C=O)C[C@H]2S, C15H24N2O5S2

48
CO[C@@H]1C[C@@H](O)[C@@]2(CN[C@@H]3SCC[C@@H]3[N+](=O)[O-])[C@@H]1[C@@H](C=O)C[C@H]2S C15H24N2O5S2
H 2.5289 2.2067 -0.9964
O 4.6748 0.8711 -1.9710
C 1.0566 1.5229 -2.4028
H 0.9878 0.7716 -3.1935
H -0.9218 1.6235 2.8042
C 0.1321 -1.2918 -1.0965
H 3.4633 -1.5427 -0.9039
H -3.2591 1.5671 4.7464
H -4.6980 0.8766 3.9919
H 0.9635 2.5091 -2.8553
C -3.0305 1.2799 2.6650
H 1.4249 -2.3996 0.2230
C 1.3482 -2.1641 -0.8409
C 2.3531 1.3248 -1.6211
O 2.5235 -1.1450 -2.6901
H 4.4325 -1.8960 -2.9359
C 0.1758 0.2257 0.9674
C -0.0146 1.2756 -1.3410
N -1.2517 0.3978 1.1994
C -3.6081 0.8496 4.0039
C 3.4072 -2.0885 -3.2622
C 2.4803 -1.2394 -1.2688
O -1.0459 -1.8633 -0.5568
C 2.0675 0.1283 -0.6948
S -1.3221 -0.4961 3.8543
H -3.1187 -0.7304 5.4125
H -3.0858 2.3515 2.5052
H 0.6840 1.1192 1.3437
H -0.0847 2.1525 -0.6953
O -3.9985 -0.5029 1.5107
H 3.4969 1.3273 -3.5362
C 3.6006 1.1490 -2.4511
H -1.7045 -0.4830 0.9783
N -3.8380 0.7103 1.5356
C 0.5201 0.0863 -0.5128
H -3.5924 -1.3131 3.8028
H 3.3425 -1.9769 -4.3409
H -1.7811 -1.4885 -1.0533
H -2.3692 1.2496 -1.0122
H 0.5777 -0.6319 1.5252
H 3.1282 -3.1099 -2.9922
H 1.3230 -3.0977 -1.3999
S -1.6441 1.0689 -2.1230
H 0.0183 -1.1811 -2.1773
O -4.2720 1.4900 0.7038
C -1.5709 0.7891 2.5408
C -3.0668 -0.5330 4.3447
H 2.5673 0.2509 0.2663

Rotational constants (GHz): 0.419, 0.119, 0.111